Computed vibrations of ONc1cnoc1, C3H4N2O2 (isolated molecules, harmonic)

Vibrational wavenumbers, cm⁻¹: 54, 177, 323, 390, 450, 602, 641, 732, 818, 879, 892, 897, 921, 1019, 1040, 1145, 1212, 1288, 1377, 1402, 1484, 1509, 1662, 3260, 3274, 3508, 3824
Zero-point energy: 49.7 kcal/mol
Entropy at 298.15 K (vibrations below 60 cm^-1 counted as 60): 330.0 J/(mol K)
Rotational constants (GHz): 7.522, 1.937, 1.641